**Geometry (computed, isolated molecules, Å, at the energy minimum)**

O=C(Cc1ccnc(O)c1)c1cncnc1/C=N/O, C12H10N4O3:

29
C12H10N4O3
C -3.4699 -0.3886 -0.9844
O 1.4696 -1.5950 -0.3365
N -3.5167 -1.5372 -1.6754
H -3.3670 -3.5198 -2.6951
C -2.4476 -0.0635 -0.1139
C 1.1132 -0.6803 0.3695
H -0.6632 -2.9103 -0.5416
H 3.4153 -1.1510 1.6070
C 2.0161 1.7341 0.6018
C -1.4397 -2.1675 -0.6279
H -4.2964 0.2916 -1.1438
O -0.7832 2.3302 -1.5379
C 3.2571 -0.0902 1.4575
C -1.3969 -0.9728 0.0683
H -1.3346 1.6403 -1.9229
H 4.7078 2.7176 2.1157
H 0.8899 3.4474 -0.2012
O -2.5618 -3.5479 -2.1664
N 2.9447 2.5746 1.0728
N 0.1607 1.6086 -0.8380
N 4.1933 0.7339 1.9274
C 0.9522 2.3646 -0.1813
C -2.5226 -2.3865 -1.4839
C 3.9706 2.0312 1.7226
H -0.2279 -1.3826 1.8089
C -0.2702 -0.6398 1.0057
C 2.1105 0.3523 0.8061
H -0.4403 0.3285 1.4711
H -2.4631 0.8785 0.4158

Rotational constants (GHz): 0.854, 0.221, 0.189

O=C(Cc1ccnc(O)c1)c1cncnc1/C=N\O, C12H10N4O3:

29
C12H10N4O3
H -1.1706 -0.1610 3.8676
N 3.4172 0.6594 0.7171
H 3.5525 2.6776 0.3270
H -3.6353 2.5241 1.7402
N 1.9919 1.8854 -0.7456
C -1.2483 -0.7749 0.5408
C 0.2538 0.9967 -2.0430
N -2.2593 0.9363 2.5107
C -0.8962 -0.9373 1.8869
C 2.7000 -0.4297 0.4602
C 0.8346 -1.7270 -0.4908
H -2.4285 0.4288 -0.8082
H 0.5523 -1.2336 -3.9896
C -0.6838 -1.6901 -0.5118
C 3.0037 1.7719 0.1080
O -3.4260 2.0731 0.9143
C 1.2970 0.7723 -1.0174
C -1.4222 -0.0657 2.8200
C -2.1132 0.2515 0.2098
C 1.5962 -0.4395 -0.3932
H 2.9950 -1.3483 0.9507
H -1.0114 -2.7162 -0.3500
O 0.7976 -0.8544 -3.1420
O 1.4362 -2.7768 -0.4410
C -2.5850 1.0718 1.2387
H -1.0201 -1.3790 -1.4989
H -0.3058 1.9196 -1.9765
N 0.0051 0.2937 -3.0807
H -0.2273 -1.7286 2.1965

Rotational constants (GHz): 0.528, 0.305, 0.293

C#CC[C@H](O)/C=C/C(=O)Oc1ccccc1, C13H12O3:

28
C13H12O3
C 3.2451 -4.4413 -0.3054
C -2.2870 4.2806 0.8449
C -2.9283 4.6861 -0.3217
C -1.7581 3.0001 0.9491
H 0.9401 -4.4236 0.4819
H 2.1834 -0.5301 0.6426
H 3.7282 -6.6439 -0.0695
C 1.3943 -1.2637 0.5208
O 0.7015 1.4902 0.2914
H -2.1982 4.9615 1.6792
C 2.8622 -3.0358 -0.4089
C -2.5132 2.5219 -1.2992
H -3.3383 5.6829 -0.3954
C -3.0418 3.8054 -1.3910
C 0.1552 -0.8392 0.2772
H -2.5936 1.8179 -2.1146
H -3.5425 4.1133 -2.2976
O 0.6465 -3.5076 0.4724
H 2.4612 -2.8321 -1.4025
H -1.2562 2.6739 1.8474
O -1.4352 0.8207 -0.0469
C -0.1100 0.6108 0.1844
C 1.7871 -2.6970 0.6362
H -0.6705 -1.5224 0.1538
C 3.4873 -5.6146 -0.1697
H 2.2255 -2.8540 1.6299
H 3.7338 -2.3977 -0.2587
C -1.8784 2.1380 -0.1303

Rotational constants (GHz): 2.387, 0.162, 0.159